Proton affinities, computed (isolated molecules, 298.15 K, from a machine-learned potential, ±0.5 kcal/mol)

**C=C(OC)c1cn[nH]n1**

ion formed,atom,proton affinity (kcal/mol)
C=C(OC)c1cn[nH][nH+]1,N,207.2
C=C(OC)c1c[nH+][nH]n1,N,203.2
C=C([OH+]C)c1cn[nH]n1,O,190.5

**C=C(OC)c1ncn[nH]1**

ion formed,atom,proton affinity (kcal/mol)
C=C(OC)c1[nH]nc[nH+]1,N,219.0
C=C(OC)c1nc[nH+][nH]1,N,210.6